**Conformers (calculated, gas phase, atoms numbered as in the SMILES, hydrogens last, ±0.4 kJ/mol)**

OC[C@H]1[C@H](Cc2ccnnc2)CC[C@H]2CCNCC[C@H]21

conformer,shape,relative energy (kJ/mol)
1,H21-O1-C2-C3 -177°; O1-C2-C3-C4 -43°; C3-C4-C5-C6 173°; C4-C5-C6-C7 -71°; C2 on C3 equatorial; C5 on C4 equatorial; C15 on C14 equatorial; C19 on C20 axial,0.00
2,H21-O1-C2-C3 -178°; O1-C2-C3-C4 -43°; C3-C4-C5-C6 173°; C4-C5-C6-C7 106°; C2 on C3 equatorial; C5 on C4 equatorial; C15 on C14 equatorial; C19 on C20 axial,0.49
3,H21-O1-C2-C3 -173°; O1-C2-C3-C4 85°; C3-C4-C5-C6 82°; C4-C5-C6-C7 52°; C2 on C3 equatorial; C5 on C4 equatorial; C15 on C14 equatorial; C19 on C20 axial,2.04
4,H21-O1-C2-C3 -178°; O1-C2-C3-C4 -42°; C3-C4-C5-C6 173°; C4-C5-C6-C7 -70°; C2 on C3 equatorial; C5 on C4 equatorial; C15 on C14 equatorial; C19 on C20 axial,3.38
5,H21-O1-C2-C3 -178°; O1-C2-C3-C4 -41°; C3-C4-C5-C6 -70°; C4-C5-C6-C7 -92°; C2 on C3 equatorial; C5 on C4 equatorial; C15 on C14 equatorial; C19 on C20 axial,6.00

OC[C@H]1[C@@H](Cc2ccnnc2)CC[C@H]2CCNCC[C@H]21

conformer,shape,relative energy (kJ/mol)
1,H21-O1-C2-C3 174°; O1-C2-C3-C4 54°; C3-C4-C5-C6 -164°; C4-C5-C6-C7 69°; C2 on C3 equatorial; C5 on C4 axial; C15 on C14 equatorial; C19 on C20 axial,0.00
2,H21-O1-C2-C3 63°; O1-C2-C3-C4 53°; C3-C4-C5-C6 -161°; C4-C5-C6-C7 -108°; C2 on C3 equatorial; C5 on C4 axial; C15 on C14 equatorial; C19 on C20 axial,1.56
3,H21-O1-C2-C3 70°; O1-C2-C3-C4 168°; C3-C4-C5-C6 -172°; C4-C5-C6-C7 74°; C2 on C3 equatorial; C5 on C4 axial; C15 on C14 equatorial; C19 on C20 axial,4.70
4,H21-O1-C2-C3 -61°; O1-C2-C3-C4 171°; C3-C4-C5-C6 -170°; C4-C5-C6-C7 -108°; C2 on C3 equatorial; C5 on C4 axial; C15 on C14 equatorial; C19 on C20 axial,5.45
5,H21-O1-C2-C3 177°; O1-C2-C3-C4 55°; C3-C4-C5-C6 -167°; C4-C5-C6-C7 -104°; C2 on C3 equatorial; C5 on C4 axial; C15 on C14 equatorial; C19 on C20 axial,6.18

OC[C@H]1[C@@H](Cl)[C@]1(B(O)O)C(F)(F)S

conformer,shape,relative energy (kJ/mol)
1,H14-O1-C2-C3 -168°; O1-C2-C3-C4 -142°; C4-C6-B7-O8 -78°; C6-B7-O8-H19 -1°; C6-B7-O9-H20 4°; hydrogen bond O9-H···O1 1.85 Å,0.00
2,H14-O1-C2-C3 -170°; O1-C2-C3-C4 -142°; C4-C6-B7-O8 103°; C6-B7-O8-H19 3°; C6-B7-O9-H20 -1°; hydrogen bond O8-H···O1 1.84 Å,0.12
3,H14-O1-C2-C3 -171°; O1-C2-C3-C4 -146°; C4-C6-B7-O8 -79°; C6-B7-O8-H19 -4°; C6-B7-O9-H20 3°; hydrogen bond O9-H···O1 1.85 Å,5.74
4,H14-O1-C2-C3 176°; O1-C2-C3-C4 88°; C4-C6-B7-O8 154°; C6-B7-O8-H19 178°; C6-B7-O9-H20 4°,11.05
5,H14-O1-C2-C3 -93°; O1-C2-C3-C4 -58°; C4-C6-B7-O8 -31°; C6-B7-O8-H19 17°; C6-B7-O9-H20 8°,17.10

OC[C@H]1[C@@H](Cl)[C@@]1(B(O)O)C(F)(F)S

conformer,shape,relative energy (kJ/mol)
1,H14-O1-C2-C3 71°; O1-C2-C3-C4 97°; C4-C6-B7-O8 164°; C6-B7-O8-H19 0°; C6-B7-O9-H20 -177°,0.00
2,H14-O1-C2-C3 -174°; O1-C2-C3-C4 100°; C4-C6-B7-O8 125°; C6-B7-O8-H19 -7°; C6-B7-O9-H20 175°,8.13
3,H14-O1-C2-C3 78°; O1-C2-C3-C4 -148°; C4-C6-B7-O8 91°; C6-B7-O8-H19 4°; C6-B7-O9-H20 -10°,15.89
4,H14-O1-C2-C3 78°; O1-C2-C3-C4 -143°; C4-C6-B7-O8 24°; C6-B7-O8-H19 10°; C6-B7-O9-H20 -4°,19.84

OC[C@H]1[C@H](/C(Br)=N\[C@H]2COc3ncnnc3C2)NC[C@H]1Cl

conformer,shape,relative energy (kJ/mol)
1,H22-O1-C2-C3 174°; O1-C2-C3-C4 -180°; C3-C4-C5-Br6 -60°; C5-N7-C8-C9 151°,0.00
2,H22-O1-C2-C3 172°; O1-C2-C3-C4 57°; C3-C4-C5-Br6 -64°; C5-N7-C8-C9 85°,1.75
3,H22-O1-C2-C3 173°; O1-C2-C3-C4 -180°; C3-C4-C5-Br6 -61°; C5-N7-C8-C9 152°,3.88
4,H22-O1-C2-C3 68°; O1-C2-C3-C4 56°; C3-C4-C5-Br6 -67°; C5-N7-C8-C9 87°,3.90
5,H22-O1-C2-C3 172°; O1-C2-C3-C4 57°; C3-C4-C5-Br6 -61°; C5-N7-C8-C9 142°,4.67

OC[C@H]1[C@H](Cl)CN[C@@H]1/C(Br)=N/[C@H]1COc2ncnnc2C1

conformer,shape,relative energy (kJ/mol)
1,H22-O1-C2-C3 -42°; O1-C2-C3-C4 -48°; N7-C8-C9-Br10 178°; C9-N11-C12-C13 144°; hydrogen bond O1-H···N7 2.03 Å,0.00
2,H22-O1-C2-C3 -27°; O1-C2-C3-C4 -54°; N7-C8-C9-Br10 62°; C9-N11-C12-C13 154°; hydrogen bond O1-H···N7 2.08 Å,4.68
3,H22-O1-C2-C3 -177°; O1-C2-C3-C4 -58°; N7-C8-C9-Br10 -46°; C9-N11-C12-C13 154°,6.35
4,H22-O1-C2-C3 -175°; O1-C2-C3-C4 -53°; N7-C8-C9-Br10 -46°; C9-N11-C12-C13 157°,9.57
5,H22-O1-C2-C3 176°; O1-C2-C3-C4 63°; N7-C8-C9-Br10 171°; C9-N11-C12-C13 138°; hydrogen bond N7-H···N11 2.22 Å,10.00